**Geometry, computed (gas phase, Å, at the energy minimum)**

C#CC(N)(N)[C@@H]1C[C@@H]([Si](C)(C)CC)OC[C@@H]1[P@](C)CNO, C14H30N3O2PSi

Rotational constants (GHz): 0.284, 0.233, 0.153

51
C#CC(N)(N)[C@@H]1C[C@@H]([Si](C)(C)CC)OC[C@@H]1[P@](C)CNO C14H30N3O2PSi
C -1.8476 -0.3523 -4.1235
C -0.8553 -0.6792 -3.5231
C 0.3328 -1.0967 -2.7497
N 0.4979 -2.5384 -2.9810
N 1.4777 -0.3578 -3.2579
C 0.0398 -0.7299 -1.2643
C 0.0244 0.7787 -1.0336
C -0.4494 1.1172 0.3766
Si -2.3334 1.0574 0.7013
C -3.2500 -0.4040 -0.0303
C -3.0145 2.6093 -0.0911
C -2.5694 1.0862 2.5574
C -1.8857 2.2664 3.2541
O 0.3299 0.4011 1.3587
C 0.3200 -0.9996 1.1722
C 0.8887 -1.4261 -0.1830
P 2.7411 -1.3836 -0.4058
C 3.2439 -2.5899 0.8807
C 3.4207 0.1772 0.3083
N 3.1797 0.3787 1.7286
O 3.8878 1.5867 2.0962
H -2.7093 -0.0646 -4.6730
H 1.3124 -2.8642 -2.4733
H -0.3097 -3.0528 -2.6479
H 2.3197 -0.7212 -2.8230
H 1.5539 -0.5401 -4.2514
H -0.9756 -1.1024 -1.0940
H 1.0257 1.1773 -1.2015
H -0.6278 1.2567 -1.7684
H -0.1972 2.1644 0.5739
H -4.3165 -0.2922 0.1794
H -3.1309 -0.4529 -1.1142
H -2.9319 -1.3583 0.3910
H -4.0931 2.6784 0.0600
H -2.8325 2.6095 -1.1674
H -2.5599 3.5099 0.3233
H -2.1868 0.1465 2.9663
H -3.6431 1.0926 2.7687
H -2.0631 2.2537 4.3292
H -2.2537 3.2199 2.8738
H -0.8076 2.2377 3.0975
H 0.8965 -1.4162 1.9966
H -0.7092 -1.3753 1.2539
H 0.7041 -2.5054 -0.2608
H 4.3322 -2.6412 0.8904
H 2.9072 -2.3200 1.8787
H 2.8644 -3.5755 0.6129
H 3.0895 1.0209 -0.3071
H 4.4988 0.0823 0.1641
H 2.2047 0.6483 1.8279
H 4.4598 1.2830 2.8035

C#CC(N)(N)[C@@H]1C[C@@H]([Si](C)(C)CC)OC[C@H]1[P@](C)CNO, C14H30N3O2PSi

Rotational constants (GHz): 0.377, 0.198, 0.159

51
C#CC(N)(N)[C@@H]1C[C@@H]([Si](C)(C)CC)OC[C@H]1[P@](C)CNO C14H30N3O2PSi
C 2.6137 1.9993 -2.4704
C 1.5045 1.5308 -2.3831
C 0.1351 0.9692 -2.2871
N -0.8600 2.0440 -2.3287
N -0.1709 0.0879 -3.4146
C 0.0239 0.1792 -0.9616
C 0.9458 -1.0399 -0.9943
C 0.9240 -1.7825 0.3546
Si 2.2964 -1.2688 1.5580
C 3.9046 -1.8696 0.8130
C 1.9737 -2.1050 3.1937
C 2.3941 0.5911 1.7751
C 1.2448 1.2268 2.5627
O -0.3434 -1.6218 1.0134
C -1.3973 -1.6036 0.0627
C -1.4297 -0.2504 -0.6440
P -2.2949 1.1081 0.3232
C -2.6815 0.3330 1.9468
C -4.0061 1.0503 -0.3805
N -4.1120 1.8476 -1.5969
O -3.5607 1.0881 -2.6831
H 3.5873 2.4162 -2.5487
H -0.5524 2.7633 -2.9727
H -0.9475 2.4803 -1.4160
H -0.4009 0.6512 -4.2238
H 0.6409 -0.4639 -3.6605
H 0.3775 0.8517 -0.1748
H 0.6124 -1.7040 -1.7940
H 1.9659 -0.7326 -1.2371
H 1.0616 -2.8559 0.1486
H 4.1176 -1.3732 -0.1353
H 4.7400 -1.6660 1.4847
H 3.8808 -2.9450 0.6299
H 2.7311 -1.8385 3.9329
H 0.9971 -1.8188 3.5843
H 1.9802 -3.1902 3.0817
H 3.3427 0.7983 2.2820
H 2.4839 1.0580 0.7887
H 0.2851 1.0623 2.0734
H 1.3798 2.3030 2.6689
H 1.1735 0.8017 3.5643
H -1.2543 -2.4137 -0.6617
H -2.3204 -1.8082 0.6004
H -1.9783 -0.3583 -1.5814
H -3.0929 1.1083 2.5926
H -3.4073 -0.4777 1.8723
H -1.7713 -0.0526 2.4021
H -4.3358 0.0136 -0.5292
H -4.6534 1.5175 0.3669
H -5.0903 1.9110 -1.8525
H -2.6568 1.4484 -2.7449

C#C[C@@](N)(O)CO[C@@H](Cl)c1n[nH]nc1/N=N/c1nnns1, C8H8ClN9O2S

Rotational constants (GHz): 0.318, 0.228, 0.152

29
C#C[C@@](N)(O)CO[C@@H](Cl)c1n[nH]nc1/N=N/c1nnns1 C8H8ClN9O2S
C 3.6864 -2.3674 -0.9415
C 2.8516 -1.7736 -0.3086
C 1.8061 -1.0529 0.4416
N 1.9777 -1.3045 1.8573
O 1.8888 0.3420 0.2223
C 0.4476 -1.4814 -0.1092
O -0.5361 -0.8794 0.7183
C -1.8295 -1.0301 0.2608
Cl -2.5375 -2.5953 0.7863
C -2.6081 0.1296 0.7897
N -3.6350 0.0504 1.6232
N -3.9303 1.3217 1.8655
N -3.1857 2.2348 1.2842
C -2.3313 1.5003 0.5738
N -1.3515 2.1418 -0.1849
N -0.8353 1.3708 -1.0325
C 0.2013 1.9834 -1.7452
N 0.7440 1.3701 -2.7635
N 1.7400 2.1143 -3.2938
N 1.9661 3.2361 -2.7141
S 0.9257 3.4887 -1.4244
H 4.4291 -2.8785 -1.5028
H 2.2656 -2.2582 2.0250
H 1.1022 -1.1353 2.3372
H 2.5953 0.6490 0.7990
H 0.3632 -2.5693 -0.0729
H 0.3416 -1.1281 -1.1374
H -1.8628 -1.0512 -0.8270
H -4.6896 1.5723 2.4740

C#C[C@@](N)(O)CO[C@H](Cl)c1n[nH]nc1/N=N/c1nnns1, C8H8ClN9O2S

Rotational constants (GHz): 0.291, 0.241, 0.169

29
C#C[C@@](N)(O)CO[C@H](Cl)c1n[nH]nc1/N=N/c1nnns1 C8H8ClN9O2S
C -1.6299 2.5223 -0.1458
C -0.4958 2.3737 -0.5236
C 0.9113 2.2048 -0.9348
N 1.2241 3.1436 -1.9723
O 1.7725 2.4107 0.1776
C 1.1395 0.8077 -1.5012
O 0.9514 -0.1094 -0.4335
C 1.3205 -1.4028 -0.7131
Cl 0.2993 -2.1469 -2.0183
C 1.2199 -2.2160 0.5279
N 2.2564 -2.9561 0.9034
N 1.8522 -3.5000 2.0425
N 0.6532 -3.1752 2.4649
C 0.2101 -2.3575 1.5102
N -1.0675 -1.8076 1.6639
N -1.4648 -1.2683 0.6041
C -2.6989 -0.6153 0.7418
N -3.0957 0.0791 1.7789
N -4.2814 0.6716 1.5238
N -4.7837 0.4582 0.3614
S -3.7781 -0.5122 -0.5613
H -2.6248 2.6696 0.2015
H 2.2281 3.1681 -2.0996
H 0.9240 4.0694 -1.6995
H 1.5801 1.7258 0.8267
H 0.4345 0.6089 -2.3063
H 2.1656 0.7430 -1.8770
H 2.3352 -1.4660 -1.1068
H 2.4426 -4.1234 2.5644

C#C[C@@](N)(O)CO[C@H](Cl)c1n[nH]nc1/N=N\c1nnns1, C8H8ClN9O2S

Rotational constants (GHz): 0.354, 0.249, 0.174

29
C#C[C@@](N)(O)CO[C@H](Cl)c1n[nH]nc1/N=N\c1nnns1 C8H8ClN9O2S
C 2.5588 -1.2556 -1.4634
C 2.3022 -0.1575 -1.0409
C 1.9506 1.1640 -0.4930
N 2.9725 2.1149 -0.8358
O 0.6829 1.5798 -0.9799
C 1.9038 1.0976 1.0370
O 0.8140 0.2864 1.4520
C -0.2926 0.9783 1.8777
Cl -0.1370 1.4486 3.6253
C -1.4734 0.0957 1.6873
N -2.7242 0.5228 1.8420
N -3.4528 -0.5092 1.4690
N -2.7991 -1.5851 1.0624
C -1.5286 -1.2141 1.1916
N -0.4770 -2.1350 0.9170
N -0.3407 -2.5546 -0.2473
C -1.1226 -1.9991 -1.2977
N -1.0408 -0.7492 -1.6813
N -1.7757 -0.5432 -2.8045
N -2.3834 -1.5609 -3.2679
S -2.0803 -2.9315 -2.3354
H 2.7945 -2.2233 -1.8321
H 3.1356 2.0934 -1.8336
H 2.6416 3.0432 -0.6027
H 0.1355 0.8013 -1.1679
H 2.8178 0.6537 1.4199
H 1.8009 2.1096 1.4343
H -0.4263 1.9201 1.3505
H -4.4561 -0.4911 1.5175